## Calculated bond strengths (isolated molecules, 298.15 K, some bonds left out, ±0.5 kcal/mol)

### O=[N+]([O-])C(CO)CO

bond	radicals formed	bond dissociation enthalpy (kcal/mol)
C-C	O=[N+]([O-])[CH]CO + [CH2]O	87.0
C-O	[CH2]C(CO)[N+](=O)[O-] + [OH] (hydroxyl radical)	95.5
C-H	O=[N+]([O-])[C](CO)CO + [H] (hydrogen atom)	99.2
C-H	O=[N+]([O-])C([CH]O)CO + [H] (hydrogen atom)	92.6
O-H	[O]CC(CO)[N+](=O)[O-] + [H] (hydrogen atom)	107.2
C-N	O=[N+][O-] + OC[CH]CO	63.9

### C=CCC=CCS(C)=O

bond	radicals formed	bond dissociation enthalpy (kcal/mol)
C-C	[CH]=C (vinyl radical) + [CH2]C=CCS(C)=O	85.4
C-C	[CH2]C=C (allyl radical) + [CH]=CCS(C)=O	86.6
C-C	[CH]=CCC=C + [CH2]S(C)=O	102.0
C-S	[CH2]C=CCC=C + C[S]=O	40.4
C-S	C=CCC=CC[S]=O + [CH3] (methyl radical)	55.1
C-H	[CH]=CCC=CCS(C)=O + [H] (hydrogen atom)	111.0
C-H	C=[C]CC=CCS(C)=O + [H] (hydrogen atom)	108.0
C-H	C=C[CH]C=CCS(C)=O + [H] (hydrogen atom)	75.7
C-H	C=CC[C]=CCS(C)=O + [H] (hydrogen atom)	108.4
C-H	C=CCC=[C]CS(C)=O + [H] (hydrogen atom)	108.1
C-H	C=CCC=C[CH]S(C)=O + [H] (hydrogen atom)	86.3
C-H	[CH2]S(=O)CC=CCC=C + [H] (hydrogen atom)	101.4

### NC=CC=C=O

bond	radicals formed	bond dissociation enthalpy (kcal/mol)
C-N	[NH2] (amino radical) + [CH]=CC=C=O	102.4
C-C	[CH]=CN + [CH]=C=O	107.6
N-H	[NH]C=CC=C=O + [H] (hydrogen atom)	79.6
C-H	N[C]=CC=C=O + [H] (hydrogen atom)	106.6
C-H	NC=[C]C=C=O + [H] (hydrogen atom)	106.4
C-H	NC=C[C]=C=O + [H] (hydrogen atom)	84.4

### C=CC(C)N=O

bond	radicals formed	bond dissociation enthalpy (kcal/mol)
C-C	[CH]=C (vinyl radical) + C[CH]N=O	69.4
C-C	C=C[CH]N=O + [CH3] (methyl radical)	55.7
C-N	C=C[CH]C + [N]=O	25.1
C-H	[CH]=CC(C)N=O + [H] (hydrogen atom)	111.4
C-H	C=[C]C(C)N=O + [H] (hydrogen atom)	106.7
C-H	C=C[C](C)N=O + [H] (hydrogen atom)	63.1

### NCCN(C=O)CN

bond	radicals formed	bond dissociation enthalpy (kcal/mol)
C-N	[NH2] (amino radical) + [CH2]CN(C=O)CN	87.7
C-C	[CH2]N + [CH2]N(C=O)CN	76.9
C-N	[CH2]CN + NC[N]C=O	95.4
C-N	NCC[N]CN + [CH]=O (formyl radical)	94.0
C-N	NCC[N]C=O + [CH2]N	89.7
C-N	[CH2]N(C=O)CCN + [NH2] (amino radical)	82.2
N-H	[NH]CCN(C=O)CN + [H] (hydrogen atom)	99.3
C-H	N[CH]CN(C=O)CN + [H] (hydrogen atom)	92.9
C-H	NC[CH]N(C=O)CN + [H] (hydrogen atom)	96.1
C-H	NCCN([C]=O)CN + [H] (hydrogen atom)	93.9
C-H	N[CH]N(C=O)CCN + [H] (hydrogen atom)	91.4
N-H	[NH]CN(C=O)CCN + [H] (hydrogen atom)	101.6

### Nc1ccc(CP)cc1

bond	radicals formed	bond dissociation enthalpy (kcal/mol)
C-N	[NH2] (amino radical) + PCc1cc[c]cc1	103.9
C-C	Nc1cc[c]cc1 + [CH2]P	99.7
C-P	[CH2]c1ccc(N)cc1 + [PH2]	58.1
N-H	[NH]c1ccc(CP)cc1 + [H] (hydrogen atom)	89.6
C-H	Nc1[c]cc(CP)cc1 + [H] (hydrogen atom)	113.1
C-H	Nc1c[c]c(CP)cc1 + [H] (hydrogen atom)	112.5
C-H	Nc1ccc([CH]P)cc1 + [H] (hydrogen atom)	85.8
P-H	Nc1ccc(C[PH])cc1 + [H] (hydrogen atom)	81.3

### C#CCS(=O)(=O)NCN

bond	radicals formed	bond dissociation enthalpy (kcal/mol)
C-C	[C]#C + [CH2]S(=O)(=O)NCN	125.5
C-S	C#C[CH2] + NCN[S](=O)=O	60.0
N-S	C#CC[S](=O)=O + [NH]CN	75.5
C-N	C#CCS([NH])(=O)=O + [CH2]N	86.1
C-N	C#CCS(=O)(=O)N[CH2] + [NH2] (amino radical)	85.7
C-H	[C]#CCS(=O)(=O)NCN + [H] (hydrogen atom)	134.1
C-H	C#C[CH]S(=O)(=O)NCN + [H] (hydrogen atom)	90.5
N-H	C#CCS(=O)(=O)[N]CN + [H] (hydrogen atom)	101.9
C-H	C#CCS(=O)(=O)N[CH]N + [H] (hydrogen atom)	94.3
N-H	C#CCS(=O)(=O)NC[NH] + [H] (hydrogen atom)	102.1

### COCC=CN=[N+]=[N-]

bond	radicals formed	bond dissociation enthalpy (kcal/mol)
C-O	[CH3] (methyl radical) + [N-]=[N+]=NC=CC[O]	84.2
C-O	C[O] (methoxy radical) + [CH2]C=CN=[N+]=[N-]	67.4
C-C	[CH2]OC + [CH]=CN=[N+]=[N-]	99.0
C-N	[CH]=CCOC + [N]=[N+]=[N-]	86.6
C-H	[CH2]OCC=CN=[N+]=[N-] + [H] (hydrogen atom)	96.7
C-H	CO[CH]C=CN=[N+]=[N-] + [H] (hydrogen atom)	78.0
C-H	COC[C]=CN=[N+]=[N-] + [H] (hydrogen atom)	112.4
C-H	COCC=[C]N=[N+]=[N-] + [H] (hydrogen atom)	108.4